## Electron affinities of radicals (computed, isolated molecules, 298.15 K, ±2 kJ/mol)

radical,anion,electron affinity (kJ/mol)
[CH2]C(=O)Oc1ccc(CC#N)s1,[CH2-]C(=O)Oc1ccc(CC#N)s1,244.2
CC(=O)Oc1ccc([CH]C#N)s1,CC(=O)Oc1ccc([CH-]C#N)s1,184.5
CSc1nccc([NH])n1,CSc1nccc([NH-])n1,270.9
CC(C)c1cccc([N]Cc2ccccc2)c1,CC(C)c1cccc([N-]Cc2ccccc2)c1,182.2
CP(C)(=O)CCC[CH]C(N)=O,CP(C)(=O)CCC[CH-]C(N)=O,175.2
CP(C)(=O)CCCCC([NH])=O,CP(C)(=O)CCCCC([NH-])=O,304.7
C[C](Cc1cncnn1)S(=O)(=O)Nc1ccc2nonc2c1,C[C-](Cc1cncnn1)S(=O)(=O)Nc1ccc2nonc2c1,262.8
CC(Cc1cncnn1)S(=O)(=O)[N]c1ccc2nonc2c1,CC(Cc1cncnn1)S(=O)(=O)[N-]c1ccc2nonc2c1,368.5
[O]CCCCOC=O,O=COCCCC[O-],220.2
COC(=O)N1CCOC([S])C1,COC(=O)N1CCOC([S-])C1,248.3